Computed bonds broken and formed (isolated molecules, 298.15 K, bond dissociation enthalpies in kJ/mol, ±2 kJ/mol)

CCC=C(C)C(C)C + [H][H] (hydrogen) -> C (methane) + CCC=CC(C)C: ΔH -49.4 kJ/mol
  broken: C-C in CCC=C(C)C(C)C 407.3, H-H in [H][H] (hydrogen) 435.4
  formed: C-H in C (methane) 438.0, C-H in CCC=CC(C)C 454.1

CCC=C(C)NC(C)=O + ClCl (chlorine) -> CCCl (chloroethane) + CC(=O)NC(C)=CCl: ΔH -102.5 kJ/mol
  broken: C-C in CCC=C(C)NC(C)=O 418.5, Cl-Cl in ClCl (chlorine) 242.0
  formed: C-Cl in CCCl (chloroethane) 354.2, C-Cl in CC(=O)NC(C)=CCl 408.8